Tautomeric equilibria (calculated, gas phase, 298.15 K, machine-learned potential, ±1.7 kJ/mol)

{"tautomer_a": "CCC(=O)CC=CCN", "tautomer_b": "CCC(=O)C=CCCN", "delta_h_a_to_b_kj_per_mol": -11, "delta_g_a_to_b_kj_per_mol": -9}
{"tautomer_a": "CC=C(O)CC=CCN", "tautomer_b": "CCC(=O)C=CCCN", "delta_h_a_to_b_kj_per_mol": -48, "delta_g_a_to_b_kj_per_mol": -54}
{"tautomer_a": "CC=C(O)C=CCCN", "tautomer_b": "CCC(=O)C=CCCN", "delta_h_a_to_b_kj_per_mol": -39, "delta_g_a_to_b_kj_per_mol": -38}
{"tautomer_a": "CCC(O)=CC=CCN", "tautomer_b": "CCC(=O)C=CCCN", "delta_h_a_to_b_kj_per_mol": -37, "delta_g_a_to_b_kj_per_mol": -37}